## Computed bond dissociation enthalpies of C=CCOC(=O)C(N)S(C)(=O)=O (isolated molecules, 298.15 K, some bonds left out, ±0.5 kcal/mol)

{"bond": "C-C", "radicals_formed": "vinyl radical, [CH]=C + [CH2]OC(=O)C(N)S(C)(=O)=O", "bond_dissociation_enthalpy_kcal_per_mol": 101.1}
{"bond": "C-O", "radicals_formed": "allyl radical, [CH2]C=C + CS(=O)(=O)C(N)C([O])=O", "bond_dissociation_enthalpy_kcal_per_mol": 77.8}
{"bond": "C-O", "radicals_formed": "C=CC[O] + CS(=O)(=O)C(N)[C]=O", "bond_dissociation_enthalpy_kcal_per_mol": 102.7}
{"bond": "C-C", "radicals_formed": "C=CCO[C]=O + CS(=O)(=O)[CH]N", "bond_dissociation_enthalpy_kcal_per_mol": 81.6}
{"bond": "C-N", "radicals_formed": "C=CCOC(=O)[CH]S(C)(=O)=O + amino radical, [NH2]", "bond_dissociation_enthalpy_kcal_per_mol": 87.8}
{"bond": "C-S", "radicals_formed": "C=CCOC(=O)[CH]N + C[S](=O)=O", "bond_dissociation_enthalpy_kcal_per_mol": 52.0}
{"bond": "C-H", "radicals_formed": "[CH]=CCOC(=O)C(N)S(C)(=O)=O + hydrogen atom, [H]", "bond_dissociation_enthalpy_kcal_per_mol": 112.2}
{"bond": "C-H", "radicals_formed": "C=[C]COC(=O)C(N)S(C)(=O)=O + hydrogen atom, [H]", "bond_dissociation_enthalpy_kcal_per_mol": 108.9}
{"bond": "C-H", "radicals_formed": "C=C[CH]OC(=O)C(N)S(C)(=O)=O + hydrogen atom, [H]", "bond_dissociation_enthalpy_kcal_per_mol": 85.0}
{"bond": "C-H", "radicals_formed": "C=CCOC(=O)[C](N)S(C)(=O)=O + hydrogen atom, [H]", "bond_dissociation_enthalpy_kcal_per_mol": 82.4}
{"bond": "N-H", "radicals_formed": "C=CCOC(=O)C([NH])S(C)(=O)=O + hydrogen atom, [H]", "bond_dissociation_enthalpy_kcal_per_mol": 104.3}
{"bond": "C-H", "radicals_formed": "[CH2]S(=O)(=O)C(N)C(=O)OCC=C + hydrogen atom, [H]", "bond_dissociation_enthalpy_kcal_per_mol": 104.6}